**Bond strengths, computed (gas phase, 298.15 K, ±0.5 kcal/mol)**

**CC(C)C(=O)CC1CC1**

bond: radicals formed; bond dissociation enthalpy (kcal/mol)
- C-H: CC(C)C(=O)CC1[CH]C1 + hydrogen atom, [H]; 108.7
- C-H: CC(C)C(=O)C[C]1CC1 + hydrogen atom, [H]; 105.7
- C-H: [CH2]C(C)C(=O)CC1CC1 + hydrogen atom, [H]; 101.5
- C-C: [CH2]C(=O)C(C)C + [CH]1CC1; 91.9
- C-H: C[C](C)C(=O)CC1CC1 + hydrogen atom, [H]; 87.9
- C-H: CC(C)C(=O)[CH]C1CC1 + hydrogen atom, [H]; 87.3
- C-C: isopropyl radical, C[CH]C + O=[C]CC1CC1; 81.0
- C-C: methyl radical, [CH3] + C[CH]C(=O)CC1CC1; 79.7
- C-C: CC(C)[C]=O + [CH2]C1CC1; 79.6

**C=CC(OC=N)SC**

- C-H: [CH]=CC(OC=N)SC + hydrogen atom, [H]; 112.1
- C-H: C=[C]C(OC=N)SC + hydrogen atom, [H]; 109.6
- C-H: C=CC(O[C]=N)SC + hydrogen atom, [H]; 100.7
- N-H: C=CC(OC=[N])SC + hydrogen atom, [H]; 99.4
- C-H: [CH2]SC(C=C)OC=N + hydrogen atom, [H]; 95.2
- C-C: vinyl radical, [CH]=C + CS[CH]OC=N; 95.1
- C-O: C=CC([O])SC + [CH]=N; 92.7
- C-H: C=C[C](OC=N)SC + hydrogen atom, [H]; 83.6
- C-S: C=CC([S])OC=N + methyl radical, [CH3]; 72.9
- C-O: C=C[CH]SC + N=C[O]; 62.5
- C-S: C=C[CH]OC=N + C[S]; 56.5

**CCC1CCC(N)CC1**

- C-H: [CH2]CC1CCC(N)CC1 + hydrogen atom, [H]; 100.9
- N-H: CCC1CCC([NH])CC1 + hydrogen atom, [H]; 100.6
- C-H: CCC1C[CH]C(N)CC1 + hydrogen atom, [H]; 99.6
- C-H: CCC1[CH]CC(N)CC1 + hydrogen atom, [H]; 99.1
- C-H: C[CH]C1CCC(N)CC1 + hydrogen atom, [H]; 98.7
- C-H: CC[C]1CCC(N)CC1 + hydrogen atom, [H]; 97.7
- C-H: CCC1CC[C](N)CC1 + hydrogen atom, [H]; 91.2
- C-C: methyl radical, [CH3] + [CH2]C1CCC(N)CC1; 89.1
- C-C: ethyl radical, [CH2]C + NC1CC[CH]CC1; 87.9
- C-N: CCC1CC[CH]CC1 + amino radical, [NH2]; 86.8

**Sc1ccncc1Cl**

- C-H: Sc1[c]cncc1Cl + hydrogen atom, [H]; 113.6
- C-H: Sc1c[c]ncc1Cl + hydrogen atom, [H]; 108.5
- C-H: Sc1ccn[c]c1Cl + hydrogen atom, [H]; 108.2
- C-Cl: Sc1[c]cncc1 + chlorine atom, [Cl]; 97.0
- C-S: sulfanyl radical, [SH] + Clc1[c]ccnc1; 89.9
- S-H: [S]c1ccncc1Cl + hydrogen atom, [H]; 85.8

**CSCCCC[N+](=O)[O-]**

- C-H: CSCC[CH]C[N+](=O)[O-] + hydrogen atom, [H]; 99.5
- C-H: CSC[CH]CC[N+](=O)[O-] + hydrogen atom, [H]; 98.1
- C-H: CSCCC[CH][N+](=O)[O-] + hydrogen atom, [H]; 94.2
- C-H: [CH2]SCCCC[N+](=O)[O-] + hydrogen atom, [H]; 93.5
- C-H: CS[CH]CCC[N+](=O)[O-] + hydrogen atom, [H]; 92.5
- C-C: [CH2]CCSC + [CH2][N+](=O)[O-]; 91.5
- C-C: [CH2]CSC + [CH2]C[N+](=O)[O-]; 90.5
- C-C: [CH2]SC + [CH2]CC[N+](=O)[O-]; 82.6
- C-S: methyl radical, [CH3] + O=[N+]([O-])CCCC[S]; 73.7
- C-S: C[S] + [CH2]CCC[N+](=O)[O-]; 73.4
- C-N: [CH2]CCCSC + O=[N+][O-]; 63.0

**C=CC(SC)SC=CF**

- C-F: [CH]=CSC(C=C)SC + fluorine atom, [F]; 122.9
- C-H: C=CC(SC)SC=[C]F + hydrogen atom, [H]; 112.8
- C-H: [CH]=CC(SC)SC=CF + hydrogen atom, [H]; 111.7
- C-H: C=[C]C(SC)SC=CF + hydrogen atom, [H]; 108.4
- C-H: C=CC(SC)S[C]=CF + hydrogen atom, [H]; 104.0
- C-H: [CH2]SC(C=C)SC=CF + hydrogen atom, [H]; 95.0
- C-C: vinyl radical, [CH]=C + CS[CH]SC=CF; 90.7
- C-S: C=CC([S])SC + [CH]=CF; 86.4
- C-H: C=C[C](SC)SC=CF + hydrogen atom, [H]; 78.6
- C-S: C=CC([S])SC=CF + methyl radical, [CH3]; 72.9
- C-S: C=C[CH]SC=CF + C[S]; 55.6
- C-S: C=C[CH]SC + FC=C[S]; 46.9

**C=C(C)CC(C=O)=NC**

- C-H: [CH]=C(C)CC(C=O)=NC + hydrogen atom, [H]; 112.2
- C-C: C=[C]CC(C=O)=NC + methyl radical, [CH3]; 99.7
- C-H: C=C(C)CC([C]=O)=NC + hydrogen atom, [H]; 90.8
- C-H: [CH2]C(=C)CC(C=O)=NC + hydrogen atom, [H]; 89.0
- C-C: C=[C]C + [CH2]C(C=O)=NC; 88.2
- C-H: C=C(C)[CH]C(C=O)=NC + hydrogen atom, [H]; 86.4
- C-H: [CH2]N=C(C=O)CC(=C)C + hydrogen atom, [H]; 83.6
- C-C: C=C(C)C[C]=NC + formyl radical, [CH]=O; 81.5
- C-C: [CH2]C(=C)C + CN=[C]C=O; 75.3
- C-N: C=C(C)CC(=[N])C=O + methyl radical, [CH3]; 75.0

**CCC(=N)O**

- C-O: CC[C]=N + hydroxyl radical, [OH]; 107.2
- C-H: [CH2]CC(=N)O + hydrogen atom, [H]; 101.2
- O-H: CCC(=N)[O] + hydrogen atom, [H]; 100.0
- N-H: CCC(=[N])O + hydrogen atom, [H]; 98.6
- C-C: ethyl radical, [CH2]C + N=[C]O; 94.6
- C-H: C[CH]C(=N)O + hydrogen atom, [H]; 91.5
- C-C: methyl radical, [CH3] + [CH2]C(=N)O; 83.1